# Conformers of O=S(=O)(c1cnnc(C(F)F)n1)c1ccn[nH]1, calculated (gas phase, atoms numbered as in the SMILES, hydrogens last, ±0.4 kJ/mol)

| conformer | shape | energy above the lowest (kJ/mol) |
| --- | --- | --- |
| 1 | O1-S2-C4-C5 -12°; N7-C8-C9-F10 119°; O1-S2-C13-C14 -21° | 0.00 |
| 2 | O1-S2-C4-C5 15°; N7-C8-C9-F10 -119°; O1-S2-C13-C14 -169° | 2.86 |
| 3 | O1-S2-C4-C5 -123°; N7-C8-C9-F10 -58°; O1-S2-C13-C14 163° | 5.65 |
| 4 | O1-S2-C4-C5 7°; N7-C8-C9-F10 -64°; O1-S2-C13-C14 27° | 5.67 |